# Bond lengths and angles, computed (gas phase, atoms numbered as in the SMILES, hydrogens last)

## N#CCNC(=O)NS

| bond | length (Å) |
| --- | --- |
| N1#C2 | 1.156 |
| C2-C3 | 1.473 |
| C3-N4 | 1.439 |
| N4-C5 | 1.365 |
| C5=O6 | 1.214 |
| C5-N7 | 1.386 |
| N7-S8 | 1.676 |
| C3-H9 | 1.088 |
| C3-H10 | 1.087 |
| N4-H11 | 1.005 |
| N7-H12 | 1.006 |
| S8-H13 | 1.346 |

| angle | value (degrees) |
| --- | --- |
| N1-C2-C3 | 178.3 |
| C2-C3-N4 | 112.5 |
| C3-N4-C5 | 119.0 |
| N4-C5-O6 | 123.8 |
| N4-C5-N7 | 115.5 |
| O6-C5-N7 | 120.6 |
| C5-N7-S8 | 126.8 |

## CS(=O)(=O)c1nc2ccc(C(N)=O)cc2[nH]1

| bond | length (Å) |
| --- | --- |
| C1-S2 | 1.758 |
| S2=O3 | 1.426 |
| S2=O4 | 1.435 |
| S2-C5 | 1.768 |
| C5:N6 | 1.305 |
| N6:C7 | 1.385 |
| C7:C8 | 1.397 |
| C8:C9 | 1.382 |
| C9:C10 | 1.412 |
| C10-C11 | 1.497 |
| C11-N12 | 1.365 |
| C11=O13 | 1.217 |
| C10:C14 | 1.386 |
| C14:C15 | 1.390 |
| C15:N16 | 1.376 |
| N16:C5 | 1.361 |
| C15:C7 | 1.408 |
| C1-H17 | 1.086 |
| C1-H18 | 1.088 |
| C1-H19 | 1.086 |
| C8-H20 | 1.080 |
| C9-H21 | 1.081 |
| N12-H22 | 1.004 |
| N12-H23 | 1.002 |
| C14-H24 | 1.080 |
| N16-H25 | 1.006 |

| angle | value (degrees) |
| --- | --- |
| C1-S2-O3 | 108.7 |
| C1-S2-O4 | 109.9 |
| C1-S2-C5 | 102.3 |
| O3-S2-O4 | 120.6 |
| O3-S2-C5 | 109.3 |
| O4-S2-C5 | 104.5 |
| S2-C5-N6 | 125.7 |
| S2-C5-N16 | 119.4 |
| N6-C5-N16 | 114.9 |
| C5-N6-C7 | 103.7 |
| N6-C7-C8 | 129.5 |
| N6-C7-C15 | 110.5 |
| C8-C7-C15 | 120.0 |
| C7-C8-C9 | 117.6 |

## CC(=O)N[C@@H]1CC[C@@H](OC(C)=O)C1=O

| bond | length (Å) |
| --- | --- |
| C1-C2 | 1.505 |
| C2=O3 | 1.221 |
| C2-N4 | 1.361 |
| N4-C5 | 1.442 |
| C5-C6 | 1.533 |
| C6-C7 | 1.536 |
| C7-C8 | 1.526 |
| C8-O9 | 1.427 |
| O9-C10 | 1.346 |
| C10-C11 | 1.497 |
| C10=O12 | 1.206 |
| C8-C13 | 1.527 |
| C13=O14 | 1.200 |
| C13-C5 | 1.532 |
| C1-H15 | 1.088 |
| C1-H16 | 1.088 |
| C1-H17 | 1.087 |
| N4-H18 | 1.002 |
| C5-H19 | 1.091 |
| C6-H20 | 1.088 |
| C6-H21 | 1.087 |
| C7-H22 | 1.088 |
| C7-H23 | 1.087 |
| C8-H24 | 1.089 |
| C11-H25 | 1.084 |
| C11-H26 | 1.088 |
| C11-H27 | 1.088 |

| angle | value (degrees) |
| --- | --- |
| C1-C2-O3 | 122.5 |
| C1-C2-N4 | 116.3 |
| O3-C2-N4 | 121.2 |
| C2-N4-C5 | 119.3 |
| N4-C5-C6 | 115.4 |
| N4-C5-C13 | 112.2 |
| C6-C5-C13 | 104.7 |
| C5-C6-C7 | 104.7 |
| C6-C7-C8 | 103.9 |
| C7-C8-O9 | 115.8 |
| C7-C8-C13 | 105.5 |
| O9-C8-C13 | 113.1 |
| C8-O9-C10 | 115.3 |
| O9-C10-C11 | 111.1 |